Bond lengths and angles, computed (isolated molecules, atoms numbered as in the SMILES, hydrogens last)

**COC/C=N/CCO**

{"bond": "C1-O2", "length_angstrom": 1.409}
{"bond": "O2-C3", "length_angstrom": 1.408}
{"bond": "C3-C4", "length_angstrom": 1.494}
{"bond": "C4=N5", "length_angstrom": 1.266}
{"bond": "N5-C6", "length_angstrom": 1.453}
{"bond": "C6-C7", "length_angstrom": 1.517}
{"bond": "C7-O8", "length_angstrom": 1.412}

{"angle": "C1-O2-C3", "value_degrees": 111.4}
{"angle": "O2-C3-C4", "value_degrees": 107.9}
{"angle": "C3-C4-N5", "value_degrees": 121.3}
{"angle": "C4-N5-C6", "value_degrees": 117.9}
{"angle": "N5-C6-C7", "value_degrees": 108.2}
{"angle": "C6-C7-O8", "value_degrees": 111.0}

**COC/C=N/CCl**

{"bond": "C1-O2", "length_angstrom": 1.416}
{"bond": "O2-C3", "length_angstrom": 1.409}
{"bond": "C3-C4", "length_angstrom": 1.500}
{"bond": "C4=N5", "length_angstrom": 1.270}
{"bond": "N5-C6", "length_angstrom": 1.440}
{"bond": "C6-Cl7", "length_angstrom": 1.783}

{"angle": "C1-O2-C3", "value_degrees": 111.8}
{"angle": "O2-C3-C4", "value_degrees": 111.3}
{"angle": "C3-C4-N5", "value_degrees": 121.4}
{"angle": "C4-N5-C6", "value_degrees": 115.9}
{"angle": "N5-C6-Cl7", "value_degrees": 109.3}

**COC/C=N\CCl**

{"bond": "C1-O2", "length_angstrom": 1.410}
{"bond": "O2-C3", "length_angstrom": 1.406}
{"bond": "C3-C4", "length_angstrom": 1.500}
{"bond": "C4=N5", "length_angstrom": 1.272}
{"bond": "N5-C6", "length_angstrom": 1.440}
{"bond": "C6-Cl7", "length_angstrom": 1.800}

{"angle": "C1-O2-C3", "value_degrees": 111.4}
{"angle": "O2-C3-C4", "value_degrees": 106.9}
{"angle": "C3-C4-N5", "value_degrees": 128.6}
{"angle": "C4-N5-C6", "value_degrees": 118.9}
{"angle": "N5-C6-Cl7", "value_degrees": 113.6}

**COC/C=N/COc1ccccc1**

{"bond": "C1-O2", "length_angstrom": 1.413}
{"bond": "O2-C3", "length_angstrom": 1.409}
{"bond": "C3-C4", "length_angstrom": 1.502}
{"bond": "C4=N5", "length_angstrom": 1.268}
{"bond": "N5-C6", "length_angstrom": 1.442}
{"bond": "C6-O7", "length_angstrom": 1.414}
{"bond": "O7-C8", "length_angstrom": 1.368}
{"bond": "C8:C9", "length_angstrom": 1.392}
{"bond": "C9:C10", "length_angstrom": 1.394}
{"bond": "C10:C11", "length_angstrom": 1.387}
{"bond": "C11:C12", "length_angstrom": 1.393}
{"bond": "C12:C13", "length_angstrom": 1.386}
{"bond": "C13:C8", "length_angstrom": 1.394}

{"angle": "C1-O2-C3", "value_degrees": 111.9}
{"angle": "O2-C3-C4", "value_degrees": 112.0}
{"angle": "C3-C4-N5", "value_degrees": 120.8}
{"angle": "C4-N5-C6", "value_degrees": 119.0}
{"angle": "N5-C6-O7", "value_degrees": 116.9}
{"angle": "C6-O7-C8", "value_degrees": 117.6}
{"angle": "O7-C8-C9", "value_degrees": 124.4}
{"angle": "O7-C8-C13", "value_degrees": 115.4}
{"angle": "C9-C8-C13", "value_degrees": 120.2}
{"angle": "C8-C9-C10", "value_degrees": 119.2}
{"angle": "C9-C10-C11", "value_degrees": 121.0}
{"angle": "C10-C11-C12", "value_degrees": 119.2}
{"angle": "C11-C12-C13", "value_degrees": 120.5}
{"angle": "C12-C13-C8", "value_degrees": 119.9}